## Computed enthalpies of isomers of C15H22O3S3 (isolated molecules, 298.15 K, from a machine-learned potential, ±0.3 kcal/mol)

isomer                                        ΔH relative to the lowest isomer listed (kcal/mol)
COc1csc(S(=O)(=O)[C@@]23CCCCC[C@@H]2CSCC3)c1  0.0
COc1csc(S(=O)(=O)[C@@]23CCCCC[C@H]2CSCC3)c1   2.3